Torsional profiles, computed (isolated molecules, the rest relaxed at each angle, atoms numbered as in the SMILES, hydrogens last, ±0.4 kJ/mol):

N#Cc1ccc(/C=C/CBr)cc1:

C7-C8-C9-Br10 angle (degrees): energy (kJ/mol)
- -150: 6.9
- -120: 0.0
- -90: 3.1
- -60: 10.6
- -30: 8.4
- 0: 5.3
- 30: 8.4
- 60: 10.6
- 90: 3.1
- 120: 0.0
- 150: 6.9
- 180: 14.2

C/N=C/S:

N2-C3-S4-H9 angle (degrees): energy (kJ/mol)
- -150: 7.8
- -120: 18.0
- -90: 25.0
- -60: 19.8
- -30: 6.9
- 0: 0.0
- 30: 6.9
- 60: 19.8
- 90: 25.0
- 120: 18.0
- 150: 7.8
- 180: 3.5

CC1(c2ccc(F)cc2)OCCO1:

C1-C2-C3-C4 angle (degrees): energy (kJ/mol)
- -150: 11.6
- -120: 3.1
- -90: 0.0
- -60: 3.3
- -30: 12.1
- 0: 14.7
- 30: 12.1
- 60: 3.3
- 90: 0.0
- 120: 3.1
- 150: 11.6
- 180: 14.7

CC(=N)C=O:

C1-C2-C4-O5 angle (degrees): energy (kJ/mol)
- -150: 10.3
- -120: 20.4
- -90: 25.3
- -60: 17.4
- -30: 5.3
- 0: 0.0
- 30: 5.3
- 60: 17.4
- 90: 25.3
- 120: 20.4
- 150: 10.3
- 180: 5.5

O=C1C=CC=C[C@@H]1C1CC1:

C6-C7-C8-C9 angle (degrees): energy (kJ/mol)
- -150: 4.7
- -120: 12.8
- -90: 14.2
- -60: 4.0
- -30: 2.5
- 0: 12.7
- 30: 16.0
- 60: 6.2
- 90: 0.0
- 120: 7.8
- 150: 13.3
- 180: 6.0

C#CC[C@@H]1CCCO1:

C2-C3-C4-C5 angle (degrees): energy (kJ/mol)
- -150: 11.5
- -120: 14.6
- -90: 5.3
- -60: 0.0
- -30: 10.0
- 0: 17.0
- 30: 7.7
- 60: 0.9
- 90: 13.6
- 120: 27.8
- 150: 15.9
- 180: 6.0